# Computed conformers (gas phase, atoms numbered as in the SMILES, hydrogens last, machine-learned potential, ±0.4 kJ/mol)

## OB(O)C/N=C/Br

| conformer | shape | relative energy (kJ/mol) |
| --- | --- | --- |
| 1 | H8-O1-B2-O3 -1°; O1-B2-O3-H9 180°; O1-B2-C4-N5 169°; B2-C4-N5-C6 -129°; hydrogen bond O3-H···N5 2.26 Å | 0.0 |
| 2 | H8-O1-B2-O3 179°; O1-B2-O3-H9 179°; O1-B2-C4-N5 171°; B2-C4-N5-C6 -129°; hydrogen bond O3-H···N5 2.24 Å | 11.7 |

## OB(O)C/N=C\Br

| conformer | shape | relative energy (kJ/mol) |
| --- | --- | --- |
| 1 | H8-O1-B2-O3 179°; O1-B2-O3-H9 0°; O1-B2-C4-N5 -9°; B2-C4-N5-C6 -129°; hydrogen bond O1-H···N5 2.28 Å | 0.0 |
| 2 | H8-O1-B2-O3 2°; O1-B2-O3-H9 -174°; O1-B2-C4-N5 -136°; B2-C4-N5-C6 -87° | 5.0 |
| 3 | H8-O1-B2-O3 179°; O1-B2-O3-H9 178°; O1-B2-C4-N5 -12°; B2-C4-N5-C6 -129°; hydrogen bond O1-H···N5 2.27 Å | 10.0 |
| 4 | H8-O1-B2-O3 -180°; O1-B2-O3-H9 -180°; O1-B2-C4-N5 -1°; B2-C4-N5-C6 -175°; hydrogen bond O1-H···N5 2.22 Å | 11.4 |

## OB(O)C/N=C/C(F)F

| conformer | shape | relative energy (kJ/mol) |
| --- | --- | --- |
| 1 | H10-O1-B2-O3 180°; O1-B2-O3-H11 -1°; O1-B2-C4-N5 -13°; B2-C4-N5-C6 -129°; N5-C6-C7-F8 -119°; hydrogen bond O1-H···N5 2.29 Å | 0.0 |
| 2 | H10-O1-B2-O3 -178°; O1-B2-O3-H11 1°; O1-B2-C4-N5 -154°; B2-C4-N5-C6 -98°; N5-C6-C7-F8 -122° | 15.4 |
| 3 | H10-O1-B2-O3 179°; O1-B2-O3-H11 179°; O1-B2-C4-N5 -11°; B2-C4-N5-C6 -127°; N5-C6-C7-F8 -36°; hydrogen bond O1-H···N5 2.25 Å | 20.4 |
| 4 | H10-O1-B2-O3 1°; O1-B2-O3-H11 1°; O1-B2-C4-N5 26°; B2-C4-N5-C6 -105°; N5-C6-C7-F8 -122° | 23.6 |

## OB(O)C/N=C\Cc1ccccc1

| conformer | shape | relative energy (kJ/mol) |
| --- | --- | --- |
| 1 | H14-O1-B2-O3 -180°; O1-B2-O3-H15 0°; O1-B2-C4-N5 -1°; B2-C4-N5-C6 -178°; N5-C6-C7-C8 -173°; hydrogen bond O1-H···N5 2.13 Å | 0.0 |
| 2 | H14-O1-B2-O3 0°; O1-B2-O3-H15 179°; O1-B2-C4-N5 171°; B2-C4-N5-C6 -102°; N5-C6-C7-C8 78°; hydrogen bond O3-H···N5 2.30 Å | 2.1 |
| 3 | H14-O1-B2-O3 -179°; O1-B2-O3-H15 -1°; O1-B2-C4-N5 17°; B2-C4-N5-C6 108°; N5-C6-C7-C8 -63°; hydrogen bond O1-H···N5 2.27 Å | 2.3 |

## OB(O)C/N=C\c1cccs1

| conformer | shape | relative energy (kJ/mol) |
| --- | --- | --- |
| 1 | H12-O1-B2-O3 -180°; O1-B2-O3-H13 0°; O1-B2-C4-N5 0°; B2-C4-N5-C6 -179°; N5-C6-C7-C8 180°; hydrogen bond O1-H···N5 2.12 Å | 0.0 |
| 2 | H12-O1-B2-O3 0°; O1-B2-O3-H13 -180°; O1-B2-C4-N5 179°; B2-C4-N5-C6 -179°; N5-C6-C7-C8 -2°; hydrogen bond O3-H···N5 2.12 Å | 4.8 |
| 3 | H12-O1-B2-O3 -1°; O1-B2-O3-H13 178°; O1-B2-C4-N5 171°; B2-C4-N5-C6 -92°; N5-C6-C7-C8 -176° | 7.4 |

## OB(O)C/N=C\c1ccncc1

| conformer | shape | relative energy (kJ/mol) |
| --- | --- | --- |
| 1 | H13-O1-B2-O3 1°; O1-B2-O3-H14 -180°; O1-B2-C4-N5 -171°; B2-C4-N5-C6 143°; N5-C6-C7-C8 43°; hydrogen bond O3-H···N5 2.16 Å | 0.0 |
| 2 | H13-O1-B2-O3 -180°; O1-B2-O3-H14 -2°; O1-B2-C4-N5 -17°; B2-C4-N5-C6 -117°; N5-C6-C7-C8 49°; hydrogen bond O1-H···N5 2.28 Å | 1.8 |
| 3 | H13-O1-B2-O3 180°; O1-B2-O3-H14 -2°; O1-B2-C4-N5 -15°; B2-C4-N5-C6 -120°; N5-C6-C7-C8 -133°; hydrogen bond O1-H···N5 2.25 Å | 1.9 |
| 4 | H13-O1-B2-O3 -180°; O1-B2-O3-H14 179°; O1-B2-C4-N5 -13°; B2-C4-N5-C6 -136°; N5-C6-C7-C8 131°; hydrogen bond O1-H···N5 2.18 Å | 11.2 |
| 5 | H13-O1-B2-O3 2°; O1-B2-O3-H14 3°; O1-B2-C4-N5 -146°; B2-C4-N5-C6 -106°; N5-C6-C7-C8 -130° | 24.5 |